**Conformers (computed, isolated molecules, atoms numbered as in the SMILES, hydrogens last, machine-learned potential, ±0.1 kcal/mol)**

N#CC/C=C/[C@@H](C=O)C1CC1

conformer  shape                                                                    relative energy (kcal/mol)
1          C2-C3-C4-C5 -123°; C4-C5-C6-C7 125°; C5-C6-C7-O8 5°; C5-C6-C9-C10 153°   0.00
2          C2-C3-C4-C5 -125°; C4-C5-C6-C7 -137°; C5-C6-C7-O8 -6°; C5-C6-C9-C10 86°  0.11
3          C2-C3-C4-C5 125°; C4-C5-C6-C7 129°; C5-C6-C7-O8 8°; C5-C6-C9-C10 155°    0.44
4          C2-C3-C4-C5 124°; C4-C5-C6-C7 -125°; C5-C6-C7-O8 125°; C5-C6-C9-C10 79°  0.79
5          C2-C3-C4-C5 0°; C4-C5-C6-C7 -32°; C5-C6-C7-O8 126°; C5-C6-C9-C10 31°     0.81

CCC(C)(C)CS(C)(=O)=O

conformer  shape                                                  relative energy (kcal/mol)
1          C1-C2-C3-C4 -64°; C2-C3-C6-S7 60°; C3-C6-S7-C8 -180°   0.00
2          C1-C2-C3-C4 68°; C2-C3-C6-S7 -66°; C3-C6-S7-C8 -88°    0.68
3          C1-C2-C3-C4 60°; C2-C3-C6-S7 -173°; C3-C6-S7-C8 -175°  0.68
4          C1-C2-C3-C4 61°; C2-C3-C6-S7 180°; C3-C6-S7-C8 180°    0.98
5          C1-C2-C3-C4 -64°; C2-C3-C6-S7 61°; C3-C6-S7-C8 176°    1.03